Deprotonation enthalpies, computed (isolated molecules, 298.15 K, from a machine-learned potential, ±0.03 eV):

CC(CCO)Oc1[nH]nc(F)c1C(F)(F)F

| ion formed | atom | deprotonation enthalpy (eV) |
| --- | --- | --- |
| CC(CCO)Oc1[n-]nc(F)c1C(F)(F)F | N | 14.394 |

CC(CCO)c1[nH]ncc1C(=O)O

| ion formed | atom | deprotonation enthalpy (eV) |
| --- | --- | --- |
| CC(CCO)c1[nH]ncc1C(=O)[O-] | O | 14.377 |
| CC(CCO)c1[n-]ncc1C(=O)O | N | 14.531 |

CC(CCO)c1c[nH]c(C#Cc2cncnn2)n1

| ion formed | atom | deprotonation enthalpy (eV) |
| --- | --- | --- |
| CC(CCO)c1c[n-]c(C#Cc2cncnn2)n1 | N | 14.149 |
| CC(CC[O-])c1c[nH]c(C#Cc2cncnn2)n1 | O | 15.844 |

CC(CCl)n1cc(N)c(C=CF)n1

| ion formed | atom | deprotonation enthalpy (eV) |
| --- | --- | --- |
| CC(CCl)n1cc([NH-])c(C=CF)n1 | N | 15.637 |

CC(CF)(CS(N)(=O)=O)n1nnnc1[N+](=O)[O-]

| ion formed | atom | deprotonation enthalpy (eV) |
| --- | --- | --- |
| CC(CF)(CS([NH-])(=O)=O)n1nnnc1[N+](=O)[O-] | N | 14.195 |
| CC([CH-]S(N)(=O)=O)(CF)n1nnnc1[N+](=O)[O-] | C | 14.682 |

CC(CF)c1cccc(N)c1

| ion formed | atom | deprotonation enthalpy (eV) |
| --- | --- | --- |
| CC(CF)c1cccc([NH-])c1 | N | 15.723 |